Vibrations, computed (gas phase, harmonic)

CC(C)C[SiH2]S(C)(=O)=O, C5H14O2SSi:

Harmonic vibrations (cm^-1): 34, 50, 72, 118, 145, 176, 203, 226, 239, 265, 330, 340, 353, 388, 413, 457, 536, 555, 626, 673, 740, 796, 840, 853, 936, 957, 962, 968, 976, 979, 1062, 1128, 1140, 1198, 1237, 1252, 1318, 1337, 1368, 1385, 1407, 1423, 1440, 1455, 1460, 1490, 1501, 1509, 1517, 2258, 2271, 3006, 3024, 3026, 3051, 3051, 3070, 3098, 3104, 3113, 3116, 3157, 3171
Zero-point energy: 492.6 kJ/mol
Entropy at 298.15 K (vibrations below 60 cm^-1 counted as 60): 461.6 J/(mol K)
Rotational constants (GHz): 2.052, 0.691, 0.664

CC(C)C[SiH2][SiH3], C4H14Si2:

Harmonic vibrations (cm^-1): 50, 68, 110, 136, 211, 237, 264, 331, 356, 385, 414, 436, 505, 560, 671, 692, 794, 826, 844, 908, 931, 953, 957, 966, 975, 977, 1058, 1126, 1198, 1237, 1246, 1365, 1372, 1406, 1423, 1450, 1491, 1500, 1510, 1513, 2222, 2224, 2231, 2237, 2244, 3003, 3013, 3024, 3027, 3060, 3096, 3101, 3107, 3110
Zero-point energy: 431.6 kJ/mol
Entropy at 298.15 K (vibrations below 60 cm^-1 counted as 60): 410.4 J/(mol K)
Rotational constants (GHz): 3.270, 1.125, 1.035